Bonds broken and formed, calculated (gas phase, 298.15 K, bond dissociation enthalpies in kJ/mol, ±2 kJ/mol):

CS(=O)(=O)C1C=C(CC(=O)O)C1 + CCl → C + CS(=O)(=O)C1(Cl)C=C(CC(=O)O)C1
Broken: H-C in CS(=O)(=O)C1C=C(CC(=O)O)C1 392, C-Cl in CCl 350
Formed: H-C in C 438, C-Cl in CS(=O)(=O)C1(Cl)C=C(CC(=O)O)C1 318
ΔH = 742 - 756 = -14 kJ/mol